**Computed conformers (gas phase, atoms numbered as in the SMILES, hydrogens last, from a machine-learned potential, ±0.4 kJ/mol)**

F[C@@]12NCNC[C@H]1CC[C@@H]1CN(COc3ccccc3)CO[C@@H]1N2:

| conformer | shape | ΔE (kJ/mol) |
| --- | --- | --- |
| 1 | C11-N12-C13-O14 -67°; N12-C13-O14-C15 -71°; C13-O14-C15-C16 -177°; F1 on C2 axial; N24 on C2 equatorial; C8 on C7 equatorial; C9 on C10 axial; C13 on N12 equatorial; N24 on C23 equatorial | 0.00 |
| 2 | C11-N12-C13-O14 64°; N12-C13-O14-C15 180°; C13-O14-C15-C16 0° | 6.39 |
| 3 | C11-N12-C13-O14 -73°; N12-C13-O14-C15 173°; C13-O14-C15-C16 9° | 10.94 |
| 4 | C11-N12-C13-O14 170°; N12-C13-O14-C15 -74°; C13-O14-C15-C16 4° | 17.56 |
| 5 | C11-N12-C13-O14 66°; N12-C13-O14-C15 -179°; C13-O14-C15-C16 -178° | 19.42 |

CC(C)c1ccc(NN)cc1O:

| conformer | shape | ΔE (kJ/mol) |
| --- | --- | --- |
| 1 | C1-C2-C4-C5 23°; C6-C7-N8-N9 -158°; C7-N8-N9-H23 34°; C10-C11-O12-H26 -178° | 0.00 |
| 2 | C1-C2-C4-C5 59°; C6-C7-N8-N9 -157°; C7-N8-N9-H23 33°; C10-C11-O12-H26 0° | 1.82 |
| 3 | C1-C2-C4-C5 -58°; C6-C7-N8-N9 159°; C7-N8-N9-H23 150°; C10-C11-O12-H26 -1° | 4.35 |
| 4 | C1-C2-C4-C5 -22°; C6-C7-N8-N9 23°; C7-N8-N9-H23 92°; C10-C11-O12-H26 178° | 6.14 |
| 5 | C1-C2-C4-C5 -115°; C6-C7-N8-N9 -159°; C7-N8-N9-H23 90°; C10-C11-O12-H26 -180° | 11.27 |

C[C@@H](Br)CC[SiH3]:

| conformer | shape | ΔE (kJ/mol) |
| --- | --- | --- |
| 1 | C1-C2-C4-C5 174°; C2-C4-C5-Si6 -179° | 0.00 |
| 2 | C1-C2-C4-C5 179°; C2-C4-C5-Si6 -60° | 1.90 |
| 3 | C1-C2-C4-C5 65°; C2-C4-C5-Si6 176° | 2.33 |
| 4 | C1-C2-C4-C5 -56°; C2-C4-C5-Si6 -175° | 2.38 |
| 5 | C1-C2-C4-C5 61°; C2-C4-C5-Si6 58° | 5.00 |

Nc1ccc([C@@H]2C(=O)OC[C@H]2CC(=O)O)cc1:

| conformer | shape | ΔE (kJ/mol) |
| --- | --- | --- |
| 1 | H18-N1-C2-C3 27°; C4-C5-C6-C7 -135°; C10-C11-C12-C13 -66°; C11-C12-C13-O14 1°; C12-C13-O15-H28 180° | 0.00 |
| 2 | H18-N1-C2-C3 158°; C4-C5-C6-C7 47°; C10-C11-C12-C13 -66°; C11-C12-C13-O14 1°; C12-C13-O15-H28 -180° | 0.91 |
| 3 | H18-N1-C2-C3 -155°; C4-C5-C6-C7 6°; C10-C11-C12-C13 -178°; C11-C12-C13-O14 6°; C12-C13-O15-H28 -179° | 2.25 |
| 4 | H18-N1-C2-C3 157°; C4-C5-C6-C7 -143°; C10-C11-C12-C13 58°; C11-C12-C13-O14 77°; C12-C13-O15-H28 179° | 4.38 |
| 5 | H18-N1-C2-C3 -27°; C4-C5-C6-C7 -139°; C10-C11-C12-C13 61°; C11-C12-C13-O14 -2°; C12-C13-O15-H28 180° | 4.56 |

O=C(O)/C=C/C=C/O:

| conformer | shape | ΔE (kJ/mol) |
| --- | --- | --- |
| 1 | O1-C2-O3-H9 0°; O1-C2-C4-C5 0°; C4-C5-C6-C7 -180°; C6-C7-O8-H14 0° | 0.00 |
| 2 | O1-C2-O3-H9 0°; O1-C2-C4-C5 180°; C4-C5-C6-C7 180°; C6-C7-O8-H14 0° | 1.67 |
| 3 | O1-C2-O3-H9 0°; O1-C2-C4-C5 0°; C4-C5-C6-C7 180°; C6-C7-O8-H14 -180° | 3.45 |
| 4 | O1-C2-O3-H9 0°; O1-C2-C4-C5 -180°; C4-C5-C6-C7 180°; C6-C7-O8-H14 180° | 5.55 |
| 5 | O1-C2-O3-H9 0°; O1-C2-C4-C5 -1°; C4-C5-C6-C7 26°; C6-C7-O8-H14 3° | 14.50 |

C=COC(=O)c1ncc(Cl)cc1F:

| conformer | shape | ΔE (kJ/mol) |
| --- | --- | --- |
| 1 | C1-C2-O3-C4 179°; C2-O3-C4-O5 0°; O3-C4-C6-N7 0° | 0.00 |
| 2 | C1-C2-O3-C4 177°; C2-O3-C4-O5 1°; O3-C4-C6-N7 -149° | 1.92 |
| 3 | C1-C2-O3-C4 1°; C2-O3-C4-O5 0°; O3-C4-C6-N7 0° | 12.75 |
| 4 | C1-C2-O3-C4 -4°; C2-O3-C4-O5 3°; O3-C4-C6-N7 -146° | 13.92 |
| 5 | C1-C2-O3-C4 168°; C2-O3-C4-O5 164°; O3-C4-C6-N7 -46° | 24.73 |